Calculated reaction energies (isolated molecules, 298.15 K, from a machine-learned potential, ±3 kJ/mol)

| reaction | heat of reaction (kJ/mol) |
| --- | --- |
| C=C(C)C(O)C=CC1CC1 + Cl → CC(C)(Cl)C(O)C=CC1CC1 | -82.2 |
| C=C(C)C(O)C=CC1CC1 + O → C=C(C)C(O)C(O)CC1CC1 | -46.3 |
| C=C(C)C(O)C=CC1CC1 + ClCl → C=C(C)C(O)C=CC1(Cl)CC1 + Cl | -122.9 |
| C=C(C)C(O)C=CC1CC1 + [H][H] → C=C(C)C(O)C=CC(C)C | -158.2 |
| C=C(C)C(O)C=CC1CC1 + [H][H] → CC(C)C(O)C=CC1CC1 | -123.7 |
| C=C(C)C(O)C=CC1CC1 + Br → CC(C)(Br)C(O)C=CC1CC1 | -85.9 |
| C=C(C)C(O)C=CC1CC1 + Br → C=C(C)C(O)C(Br)CC1CC1 | -77.9 |
| C=C(C)C(O)C=CC1CC1 + Cl → CC(CCl)C(O)C=CC1CC1 | -62.7 |